Calculated proton affinities (isolated molecules, 298.15 K, machine-learned potential, ±0.5 kcal/mol)

C=C(C)C(C)=NC:

| ion formed | atom | proton affinity (kcal/mol) |
| --- | --- | --- |
| C=C(C)C(C)=[NH+]C | N | 232.4 |

C=C(C)CC(O)=NC:

| ion formed | atom | proton affinity (kcal/mol) |
| --- | --- | --- |
| C=C(C)CC(O)=[NH+]C | N | 231.9 |

C=CC(Cc1ccc(N)cc1)=NC:

| ion formed | atom | proton affinity (kcal/mol) |
| --- | --- | --- |
| C=CC(Cc1ccc(N)cc1)=[NH+]C | N | 240.5 |
| C=CC(Cc1ccc([NH3+])cc1)=NC | N | 214.3 |